**Computed reaction energies (gas phase, 298.15 K, from a machine-learned potential, ±3 kJ/mol)**

reaction: type; reaction enthalpy (kJ/mol); ΔG (kJ/mol)
O=C(C[N+](=O)[O-])C(Cl)C1CC1 + Cl = O=C(CC1CC1)C[N+](=O)[O-] + ClCl: reverse of the chlorination of a saturated carbon; 114; 110
O=C(CC1CC1Cl)C[N+](=O)[O-] + Cl = O=C(CC1CC1)C[N+](=O)[O-] + ClCl: reverse of the chlorination of a saturated carbon; 118; 114